Geometry, calculated (isolated molecules, Å, at the energy minimum)

CN(C)[C@@H]1SC[C@@H]2CSCC[C@@]21/C=N\O, C10H18N2OS2:

33
C10H18N2OS2
C 2.1317 -0.6042 0.9357
S 0.9832 0.1343 2.1375
C -2.5605 0.5797 2.0582
C -1.0570 2.3259 1.4756
H -1.7948 -3.5055 -0.3767
H -0.7204 2.4020 2.5171
S 2.7860 -0.0341 -2.2441
H -3.3649 1.3124 2.0163
H -0.2382 2.6417 0.8402
H -0.3095 1.7353 -1.1589
H 0.5981 0.4213 -3.0975
C 1.2806 -1.1932 -0.1891
C -0.4893 -0.0380 1.0153
H 0.8697 -2.1379 0.1630
H 2.8135 0.1568 0.5614
H -2.9622 -0.3865 1.7607
H -0.9611 -0.9818 1.2766
H -1.3738 -0.1305 -2.0782
C 0.0961 -0.2294 -0.4049
H -1.8928 3.0096 1.3314
C 1.2539 0.9112 -2.3751
H 1.4370 -2.0125 -2.1751
C 0.5646 1.0933 -1.0288
N -1.5045 0.9815 1.1394
H 1.2485 1.5985 -0.3461
C 2.0741 -1.4949 -1.4553
O -1.2162 -2.7511 -0.2461
H 2.7103 -1.3830 1.4277
C -1.0009 -0.7783 -1.2927
H -2.2103 0.5141 3.0979
N -1.6387 -1.8843 -1.2695
H 2.9139 -2.1508 -1.2260
H 1.5342 1.8781 -2.7899

Rotational constants (GHz): 0.677, 0.411, 0.360

CN(C)[C@@H]1SC[C@@H]2CSCC[C@]21/C=N/O, C10H18N2OS2:

33
C10H18N2OS2
C -0.9772 0.1432 1.5412
H -1.2539 -1.3791 -0.8184
C -2.3145 0.8609 1.5667
N 2.0280 -0.6168 -0.5790
H -2.8312 0.6770 2.5088
C -1.1170 2.7107 -0.0565
C -0.2177 0.3189 0.2085
S -2.0840 2.6514 1.4717
C 1.6666 -1.5152 -1.6683
H 0.7859 -1.1619 -2.1927
C 3.3400 -0.9766 -0.0573
H -2.2875 0.0791 -3.5345
N -1.3696 0.3305 -1.9286
O -2.0616 -0.5136 -2.8140
H -0.7959 3.7479 -0.1460
H 1.5982 0.0874 1.2678
H -2.9607 0.5223 0.7544
H 4.0703 -0.9252 -0.8623
H -1.8877 -1.8177 1.2672
H -1.2245 -1.5465 2.8821
S 0.5196 -2.0693 1.2994
H 3.6332 -0.2748 0.7211
C 1.0823 -0.4682 0.4846
C -1.0069 -0.3221 -0.8978
H -1.7644 2.4838 -0.8986
H 0.7886 2.1234 0.7335
H 3.3589 -1.9918 0.3625
C 0.1023 1.7927 -0.0498
H 0.6221 1.8811 -1.0045
H 1.4848 -2.5389 -1.3203
H -0.3465 0.5926 2.3140
C -1.0717 -1.3547 1.8225
H 2.4918 -1.5304 -2.3775

Rotational constants (GHz): 0.655, 0.387, 0.339

CN(C)[C@@H]1SC[C@H]2CSCC[C@@]21/C=N\O, C10H18N2OS2:

33
C10H18N2OS2
C 0.5295 1.4795 -2.3132
H -1.1029 -0.6265 -2.7935
C 0.4360 2.7883 0.0880
C -0.4826 -1.0115 0.4812
N 0.5550 -1.3970 1.4041
H -3.2645 1.1876 2.0585
H -0.8258 -2.3432 2.6556
H 0.0255 -3.4562 1.5616
S -0.7419 -2.1577 -0.9699
H -0.4494 1.8501 -2.6208
O -2.4332 0.9591 1.6365
N -2.7487 1.1151 0.2768
C 0.1303 -2.5535 2.1800
C 0.3448 1.4165 0.7448
C 1.8781 -1.6336 0.8496
H -0.5560 3.1898 -0.1245
H 1.4345 -0.0846 -1.2170
H 0.9413 3.4908 0.7492
H 2.5273 -1.9728 1.6546
C -0.3579 0.3949 -0.1606
H 1.1053 1.2884 -3.2188
H 1.3490 1.0600 0.9668
H -0.1919 1.4979 1.6869
H 0.8663 -2.7535 2.9562
H -1.4072 -1.0500 1.0483
H 0.4720 -1.4167 -2.9189
H 2.3056 -0.7184 0.4490
H -2.0498 0.9654 -1.5357
C -0.2280 -0.9496 -2.2288
H 1.8688 -2.3965 0.0611
C -1.7687 0.8461 -0.4966
S 1.4197 2.7819 -1.4301
C 0.4196 0.2096 -1.4805

Rotational constants (GHz): 0.643, 0.414, 0.374

CC(=O)n1cc(/N=C/N2C[C@@H]3[C@@H]4CCS[C@H]4N[C@H]3S2)c(P(C)C)n1, C15H22N5OPS2:

46
C15H22N5OPS2
H -0.7058 4.6687 -3.9759
N 1.3447 2.9273 -3.0108
H 3.0859 3.7117 -4.9597
S -0.1936 -3.6308 -0.6372
H 0.4647 -3.1832 3.4612
H 4.7809 3.8848 -4.4226
H -1.5268 2.2513 -0.0813
O 4.6175 1.6981 -3.1680
N -0.1528 -4.6602 2.0921
H -1.9399 5.2451 -2.8494
H -2.4691 -3.6929 3.0752
S -0.7708 -4.5678 4.9198
C -1.3116 -1.5110 0.6647
C -1.5383 3.2211 -0.5754
C -1.6812 -2.0481 4.1254
H -0.8532 -1.3398 4.0929
C 0.7792 1.0708 -1.8290
C -0.1236 -3.5326 1.1680
N -0.0427 0.2174 -1.0935
H -2.6107 -1.4827 4.1568
C 0.3479 2.3175 -2.3915
H -2.2691 -1.0597 0.4120
H -2.4983 3.7007 -0.3862
H 0.7222 -2.8626 1.3804
H -0.7382 3.8424 -0.1730
C 3.6851 2.4427 -3.3537
C -0.3838 -3.8653 3.3056
H -0.9777 -2.4818 6.1650
C 0.1149 -1.0405 -1.2768
C -1.0166 4.6726 -2.9333
C -1.4360 -2.7951 1.4559
H 2.8729 0.2621 -1.8854
H -0.6898 -0.7558 1.1474
H 3.4277 4.5581 -3.4682
C -1.5662 -2.9533 5.3833
C -1.6124 -3.0253 2.9703
H 0.7963 -1.4700 -2.0124
H 0.7435 -5.1316 2.1284
P -1.3531 2.9566 -2.3858
C 2.1127 0.9819 -2.1298
N -0.6144 -1.9497 -0.5729
H -2.2117 -3.3880 0.9707
N 2.4206 2.1079 -2.8484
C 3.7552 3.7382 -4.1028
H -0.2368 5.1437 -2.3362
H -2.5477 -3.1928 5.7844

Rotational constants (GHz): 0.347, 0.074, 0.068